Acidities (computed, isolated molecules, 298.15 K, from a machine-learned potential, ±2 kJ/mol)

**C=CCSCC#N**

ion formed: atom, deprotonation enthalpy (kJ/mol)
- C=CCS[CH-]C#N: C, 1489

**CCC=C(NC(C)=O)C1CC1**

- CCC=C([N-]C(C)=O)C1CC1: N, 1475
- [CH2-]C(=O)NC(=CCC)C1CC1: C, 1554

**OOC=CCCc1ccccc1**

- [O-]OC=CCCc1ccccc1: O, 1497